## Bond strengths of C#CCC(=O)OCF, computed (gas phase, 298.15 K, from a machine-learned potential, ±1.9 kJ/mol)

bond: radicals formed | bond dissociation enthalpy (kJ/mol)
- C-H: [C]#CCC(=O)OCF + [H] (hydrogen atom) | 560.3
- C-C: [C]#C + [CH2]C(=O)OCF | 495.1
- C-F: C#CCC(=O)O[CH2] + [F] (fluorine atom) | 481.3
- C-H: C#CCC(=O)O[CH]F + [H] (hydrogen atom) | 426.0
- C-O: C#CC[C]=O + [O]CF | 394.3
- C-O: C#CCC([O])=O + [CH2]F | 393.2
- C-H: C#C[CH]C(=O)OCF + [H] (hydrogen atom) | 358.1
- C-C: C#C[CH2] + O=[C]OCF | 334.0